# Reaction enthalpies from bond strengths (calculated, gas phase, 298.15 K, bond dissociation enthalpies in kJ/mol, ±1.8 kJ/mol)

BrC=C=CBr + hydrogen sulfide, S → SC=C=CBr + hydrogen bromide, Br: ΔH -16.3 kJ/mol
  broken: C-Br in BrC=C=CBr 233.9, S-H in hydrogen sulfide, S 380.5
  formed: C-S in SC=C=CBr 266.0, Br-H in hydrogen bromide, Br 364.7